Reaction enthalpies from bond strengths (calculated, isolated molecules, 298.15 K, bond dissociation enthalpies in kJ/mol, machine-learned potential, ±2 kJ/mol):

N#CCC=CC=C=O + Cl → N#CCCl + C=CC=C=O: ΔH 61 kJ/mol
  broken: C-C in N#CCC=CC=C=O 397, Cl-H in Cl 431
  formed: C-Cl in N#CCCl 297, C-H in C=CC=C=O 470

NC(=O)C=CC=C=O + F → O=C=CC=CF + NC=O: ΔH 85 kJ/mol
  broken: C-C in NC(=O)C=CC=C=O 430, F-H in F 570
  formed: C-F in O=C=CC=CF 522, C-H in NC=O 393

O=C=CC=CBr + CCl → CBr + O=C=CC=CCl: ΔH -5 kJ/mol
  broken: Br-C in O=C=CC=CBr 345, C-Cl in CCl 350
  formed: Br-C in CBr 294, C-Cl in O=C=CC=CCl 406